## Geometry, calculated (gas phase, Å, at the energy minimum)

18
C7H7F2NO
C -1.33 -0.15 -1.03
H -1.79 -1.77 -2.38
O 0.09 2.65 -0.18
H -2.14 0.48 -1.36
F 2.14 1.01 1.14
C 1.57 -0.21 1.39
H 1.02 2.50 -0.00
C -0.64 1.67 0.55
C 0.57 -0.57 0.33
H -0.36 1.69 1.60
C -1.13 -1.40 -1.61
N 0.78 -1.77 -0.21
C -0.47 0.30 -0.04
C -0.07 -2.17 -1.16
F 0.97 -0.11 2.61
H 0.12 -3.15 -1.58
H -1.69 1.96 0.47
H 2.36 -0.96 1.45

Structure: OCc1cccnc1C(F)F